A distorted molecule, calculated positions (Å), relaxed positions (Å), forces (meV/Å, ±9) and work on the way back, half of force times distance (meV). Atoms in the order of the SMILES, hydrogens last

# O=CC[C@H](Cc1ccncc1)c1ccncc1

O1: at (0.942, -3.590, 1.000); relaxed (0.957, -3.518, 1.041); force (255, 628, 741); work (40)
C2: at (1.071, -2.921, 2.002); relaxed (1.048, -2.869, 2.056); force (-772, 603, 894); work (49)
C3: at (0.588, -1.447, 2.230); relaxed (0.641, -1.425, 2.184); force (3742, -415, -3716); work (180)
C4: at (0.090, -0.793, 0.897); relaxed (0.143, -0.816, 0.878); force (2271, -121, 544); work (56)
C5: at (1.312, -0.552, -0.043); relaxed (1.321, -0.571, -0.089); force (166, -420, -1740); work (45)
C6: at (0.844, -0.182, -1.478); relaxed (0.841, -0.234, -1.470); force (-135, -822, 960); work (25)
C7: at (0.457, -1.248, -2.332); relaxed (0.432, -1.242, -2.340); force (-73, -517, -281); work (0)
C8: at (-0.067, -0.890, -3.587); relaxed (-0.059, -0.899, -3.592); force (539, -1311, 618); work (7)
N9: at (-0.203, 0.361, -4.005); relaxed (-0.174, 0.360, -4.028); force (-174, 328, -414); work (2)
C10: at (0.174, 1.347, -3.202); relaxed (0.220, 1.320, -3.189); force (641, 596, 1839); work (19)
C11: at (0.710, 1.174, -1.881); relaxed (0.728, 1.078, -1.918); force (-1420, -4559, -3430); work (270)
C12: at (-0.613, 0.479, 1.108); relaxed (-0.632, 0.458, 1.095); force (-2353, -413, -1520); work (37)
C13: at (-0.101, 1.476, 1.866); relaxed (-0.158, 1.480, 1.916); force (-2572, 3399, 1057); work (107)
C14: at (-0.899, 2.671, 2.065); relaxed (-0.894, 2.653, 2.035); force (-153, -3577, -2734); work (73)
N15: at (-2.073, 2.774, 1.373); relaxed (-2.049, 2.876, 1.404); force (1675, 5117, 4004); work (343)
C16: at (-2.603, 1.900, 0.642); relaxed (-2.499, 1.893, 0.620); force (4778, -4919, 27); work (265)
C17: at (-1.856, 0.692, 0.459); relaxed (-1.835, 0.686, 0.436); force (-1047, -875, -1017); work (3)
H18: at (1.493, -3.313, 2.978); relaxed (1.437, -3.330, 2.979); force (-38, -195, -916); work (2)
H19: at (1.535, -0.936, 2.626); relaxed (1.496, -0.876, 2.591); force (-1412, -397, -386); work (22)
H20: at (-0.135, -1.456, 2.934); relaxed (-0.130, -1.383, 2.960); force (-2269, -26, 2508); work (26)
H21: at (-0.562, -1.452, 0.374); relaxed (-0.521, -1.543, 0.405); force (-480, -814, -214); work (24)
H22: at (1.946, -1.483, -0.134); relaxed (1.929, -1.474, -0.128); force (-668, 1013, 289); work (11)
H23: at (1.935, 0.300, 0.230); relaxed (1.938, 0.239, 0.305); force (34, -189, 757); work (34)
H24: at (0.551, -2.393, -2.099); relaxed (0.499, -2.282, -2.046); force (-79, 2524, -66); work (140)
H25: at (-0.325, -1.720, -4.268); relaxed (-0.375, -1.670, -4.283); force (-65, 758, 161); work (19)
H26: at (0.051, 2.367, -3.553); relaxed (0.122, 2.336, -3.550); force (-62, -190, -231); work (0)
H27: at (1.019, 1.906, -1.261); relaxed (1.023, 1.905, -1.286); force (771, 2530, 1713); work (-21)
H28: at (0.753, 1.373, 2.435); relaxed (0.771, 1.378, 2.461); force (1892, -265, 883); work (28)
H29: at (-0.504, 3.445, 2.675); relaxed (-0.537, 3.455, 2.668); force (-288, 808, 305); work (8)
H30: at (-3.455, 2.070, 0.160); relaxed (-3.435, 2.081, 0.111); force (-3499, 728, -1803); work (13)
H31: at (-2.287, -0.097, -0.246); relaxed (-2.248, -0.065, -0.225); force (798, 990, 1170); work (44)

Sum of the work: 1871 meV. Energy above the relaxed shape: 1858 meV